Proton affinities (calculated, isolated molecules, 298.15 K, ±2 kJ/mol)

**CC(=O)C(N)C(=O)NCC=O**

ion formed	atom	proton affinity (kJ/mol)
CC(=O)C([NH3+])C(=O)NCC=O	N	925.0
CC(=O)C(N)C(=[OH+])NCC=O	O	906.0

**CC(=O)C(N)C(=O)NCCO**

ion formed	atom	proton affinity (kJ/mol)
CC(=O)C([NH3+])C(=O)NCCO	N	933.3
CC(=O)C(N)C(=[OH+])NCCO	O	922.4